# Reaction enthalpies from bond strengths (computed, isolated molecules, 298.15 K, bond dissociation enthalpies in kJ/mol, ±2 kJ/mol)

CSCC(=O)OCC=O + [H][H] -> C=O + COC(=O)CSC: ΔH -10.5 kJ/mol
  broken: C-C in CSCC(=O)OCC=O 338.9, H-H in [H][H] 435.4
  formed: C-H in C=O 368.5, C-H in COC(=O)CSC 416.3

CC(=O)OCC(=O)F + ClCl -> CC(=O)OC(Cl)C(=O)F + Cl: ΔH -97.2 kJ/mol
  broken: C-H in CC(=O)OCC(=O)F 385.1, Cl-Cl in ClCl 242.0
  formed: C-Cl in CC(=O)OC(Cl)C(=O)F 293.2, H-Cl in Cl 431.1

CC(O)(C#N)Cc1ccccc1 + S -> N#CC(O)(CS)Cc1ccccc1 + [H][H]: ΔH 56.3 kJ/mol
  broken: C-H in CC(O)(C#N)Cc1ccccc1 436.7, S-H in S 380.5
  formed: C-S in N#CC(O)(CS)Cc1ccccc1 325.5, H-H in [H][H] 435.4

C=Cc1cc(CC)ccn1 + Cl -> C=Cc1cc(Cl)ccn1 + CC: ΔH 34.2 kJ/mol
  broken: C-C in C=Cc1cc(CC)ccn1 428.2, Cl-H in Cl 431.1
  formed: C-Cl in C=Cc1cc(Cl)ccn1 402.3, C-H in CC 422.8